**Proton affinities, calculated (gas phase, 298.15 K, ±1.9 kJ/mol)**

**CP(C)c1cscn1**

| ion formed | atom | proton affinity (kJ/mol) |
| --- | --- | --- |
| C[PH+](C)c1cscn1 | P | 951 |
| CP(C)c1csc[nH+]1 | N | 921 |

**CCc1csc(C=O)n1**

| ion formed | atom | proton affinity (kJ/mol) |
| --- | --- | --- |
| CCc1csc(C=O)[nH+]1 | N | 896 |
| CCc1csc(C=[OH+])n1 | O | 838 |

**CCC1CNC1=O**

| ion formed | atom | proton affinity (kJ/mol) |
| --- | --- | --- |
| CCC1CNC1=[OH+] | O | 873 |